## Bonds broken and formed, computed (gas phase, 298.15 K, bond dissociation enthalpies in kJ/mol, ±2 kJ/mol)

CS(=O)(=O)c1cccc(C=O)c1 + OO → O + CS(=O)(=O)c1cc(O)cc(C=O)c1: ΔH -282.2 kJ/mol
  broken: H-C in CS(=O)(=O)c1cccc(C=O)c1 474.6, O-O in OO 209.5
  formed: H-O in O 496.4, C-O in CS(=O)(=O)c1cc(O)cc(C=O)c1 469.9

C=CCC(=O)Cl + CCl → C=CCC + O=C(Cl)Cl: ΔH 16.2 kJ/mol
  broken: C-C in C=CCC(=O)Cl 300.2, C-Cl in CCl 349.7
  formed: C-C in C=CCC 313.6, C-Cl in O=C(Cl)Cl 320.1

COCCC(=NO)C(C)C + [H][H] → COCCC=NO + CCC: ΔH -19.4 kJ/mol
  broken: C-C in COCCC(=NO)C(C)C 393.3, H-H in [H][H] 435.4
  formed: C-H in COCCC=NO 436.3, C-H in CCC 411.8

FC(F)(F)c1ccc(-c2ncccn2)cc1 + ClCl → Cl + FC(F)(F)c1ccc(-c2ncccn2)cc1Cl: ΔH -109.3 kJ/mol
  broken: H-C in FC(F)(F)c1ccc(-c2ncccn2)cc1 477.5, Cl-Cl in ClCl 242.0
  formed: H-Cl in Cl 431.1, C-Cl in FC(F)(F)c1ccc(-c2ncccn2)cc1Cl 397.7